One bond to hydrogen stretched or pressed, computed positions (Å) and forces (eV/Å, ±0.009). Atoms in the order of the SMILES, hydrogens last

| molecule | bond | relaxed length (Å) | length (Å) | force on H, away from its neighbour (eV/Å) | energy above the relaxed shape (eV) |
| --- | --- | --- | --- | --- | --- |
| CO[C@@H](CC=O)CP(C)C | C9–H21 | 1.089 | 1.307 | -3.962 | 0.529 |
| C=C/C=C\C=C\c1ccc(F)cc1 | C4–H18 | 1.084 | 1.409 | -4.650 | 1.020 |

# CO[C@@H](CC=O)CP(C)C

| atom | x (Å) | y (Å) | z (Å) | Fx (eV/Å) | Fy (eV/Å) | Fz (eV/Å) |
| --- | --- | --- | --- | --- | --- | --- |
| C1 | -1.885 | -0.342 | 1.634 | -0.005 | -0.011 | 0.015 |
| O2 | -1.098 | 0.623 | 0.972 | -0.001 | 0.002 | -0.002 |
| C3 | -0.999 | 0.392 | -0.426 | -0.013 | 0.023 | 0.012 |
| C4 | -0.789 | 1.753 | -1.054 | -0.015 | 0.017 | -0.004 |
| C5 | -2.030 | 2.604 | -1.014 | 0.059 | 0.034 | -0.018 |
| O6 | -3.134 | 2.190 | -0.758 | -0.051 | -0.020 | 0.013 |
| C7 | 0.112 | -0.601 | -0.753 | 0.043 | -0.083 | -0.042 |
| P8 | 1.795 | -0.103 | -0.162 | 0.141 | 0.041 | 0.069 |
| C9 | 2.738 | -1.470 | -0.950 | 3.179 | 0.060 | 1.232 |
| C10 | 1.752 | -0.749 | 1.555 | -0.007 | 0.003 | 0.004 |
| H11 | -1.462 | -1.347 | 1.542 | -0.001 | 0.010 | 0.002 |
| H12 | -2.904 | -0.345 | 1.238 | -0.002 | -0.002 | -0.003 |
| H13 | -1.911 | -0.069 | 2.685 | 0.009 | 0.000 | -0.008 |
| H14 | -1.955 | -0.008 | -0.782 | 0.009 | -0.003 | -0.001 |
| H15 | 0.022 | 2.282 | -0.550 | 0.005 | -0.002 | 0.000 |
| H16 | -0.489 | 1.664 | -2.103 | 0.003 | -0.001 | 0.005 |
| H17 | -1.881 | 3.671 | -1.263 | 0.001 | -0.018 | 0.003 |
| H18 | 0.173 | -0.709 | -1.840 | -0.008 | 0.005 | 0.008 |
| H19 | -0.136 | -1.589 | -0.353 | -0.007 | -0.001 | -0.001 |
| H20 | 2.777 | -1.320 | -2.028 | 0.193 | 0.003 | 0.037 |
| H21 | 3.964 | -1.466 | -0.497 | -3.710 | -0.030 | -1.390 |
| H22 | 2.289 | -2.444 | -0.743 | 0.185 | -0.027 | 0.077 |
| H23 | 2.760 | -0.722 | 1.969 | 0.000 | 0.000 | -0.009 |
| H24 | 1.384 | -1.777 | 1.591 | 0.004 | 0.005 | -0.001 |
| H25 | 1.110 | -0.115 | 2.162 | -0.011 | -0.004 | 0.001 |

# C=C/C=C\C=C\c1ccc(F)cc1

| atom | x (Å) | y (Å) | z (Å) | Fx (eV/Å) | Fy (eV/Å) | Fz (eV/Å) |
| --- | --- | --- | --- | --- | --- | --- |
| C1 | -1.979 | -4.080 | 2.268 | 0.049 | 0.008 | -0.036 |
| C2 | -1.348 | -3.087 | 1.626 | -0.066 | 0.078 | 0.027 |
| C3 | -0.073 | -3.265 | 0.961 | 0.405 | -0.158 | -0.192 |
| C4 | 0.623 | -2.313 | 0.299 | 3.337 | -1.097 | -1.552 |
| C5 | 0.231 | -0.934 | 0.125 | 0.447 | -0.059 | -0.243 |
| C6 | 0.993 | -0.052 | -0.550 | -0.023 | 0.060 | 0.003 |
| C7 | 0.701 | 1.361 | -0.784 | -0.021 | 0.020 | 0.017 |
| C8 | 1.615 | 2.127 | -1.515 | 0.002 | -0.009 | 0.008 |
| C9 | 1.399 | 3.476 | -1.768 | -0.012 | -0.002 | -0.002 |
| C10 | 0.247 | 4.057 | -1.276 | 0.016 | 0.014 | -0.004 |
| F11 | 0.024 | 5.361 | -1.510 | -0.004 | -0.016 | 0.002 |
| C12 | -0.688 | 3.339 | -0.548 | 0.005 | -0.003 | -0.003 |
| C13 | -0.454 | 1.995 | -0.306 | 0.015 | -0.010 | -0.018 |
| H14 | -1.552 | -5.073 | 2.313 | 0.008 | -0.016 | 0.002 |
| H15 | -2.927 | -3.922 | 2.758 | -0.019 | 0.015 | 0.005 |
| H16 | -1.807 | -2.107 | 1.604 | -0.002 | -0.003 | 0.000 |
| H17 | 0.349 | -4.262 | 1.009 | -0.024 | 0.020 | 0.011 |
| H18 | 1.851 | -2.682 | -0.284 | -4.051 | 1.249 | 1.911 |
| H19 | -0.708 | -0.611 | 0.556 | -0.024 | -0.071 | 0.037 |
| H20 | 1.929 | -0.408 | -0.969 | -0.022 | -0.026 | 0.014 |
| H21 | 2.514 | 1.656 | -1.891 | 0.000 | -0.002 | -0.004 |
| H22 | 2.103 | 4.069 | -2.332 | 0.001 | 0.000 | 0.004 |
| H23 | -1.574 | 3.835 | -0.182 | -0.014 | 0.005 | 0.005 |
| H24 | -1.184 | 1.435 | 0.261 | -0.003 | 0.003 | 0.008 |